# Conformers of CO/C(CCC(=O)O)=N\Cc1ccccc1 (computed, gas phase, atoms numbered as in the SMILES, hydrogens last, machine-learned potential, ±0.1 kcal/mol)

conformer: shape, relative energy (kcal/mol)
1: C1-O2-C3-C4 -3°; O2-C3-C4-C5 -169°; C3-C4-C5-C6 -78°; C4-C5-C6-O7 -111°; C5-C6-O8-H24 -6°; hydrogen bond O8-H···N9 1.74 Å, 0.00
2: C1-O2-C3-C4 -13°; O2-C3-C4-C5 178°; C3-C4-C5-C6 -68°; C4-C5-C6-O7 -23°; C5-C6-O8-H24 179°, 0.31
3: C1-O2-C3-C4 -1°; O2-C3-C4-C5 -172°; C3-C4-C5-C6 -78°; C4-C5-C6-O7 -109°; C5-C6-O8-H24 -6°; hydrogen bond O8-H···N9 1.79 Å, 0.62
4: C1-O2-C3-C4 9°; O2-C3-C4-C5 -173°; C3-C4-C5-C6 69°; C4-C5-C6-O7 22°; C5-C6-O8-H24 -178°, 0.87
5: C1-O2-C3-C4 -1°; O2-C3-C4-C5 -179°; C3-C4-C5-C6 -180°; C4-C5-C6-O7 0°; C5-C6-O8-H24 180°, 1.23